Calculated conformers (gas phase, atoms numbered as in the SMILES, hydrogens last, ±0.1 kcal/mol)

C=C/C=C(/N)C(=O)NC(C)=O:

conformer: shape, ΔE (kcal/mol)
- 1: C1-C2-C3-C4 -176°; C3-C4-N5-H16 156°; C3-C4-C6-O7 -147°; C4-C6-N8-C9 -177°; C6-N8-C9-C10 3°, 0.00
- 2: C1-C2-C3-C4 -179°; C3-C4-N5-H16 128°; C3-C4-C6-O7 -29°; C4-C6-N8-C9 178°; C6-N8-C9-C10 -3°, 0.08
- 3: C1-C2-C3-C4 41°; C3-C4-N5-H16 28°; C3-C4-C6-O7 -154°; C4-C6-N8-C9 -177°; C6-N8-C9-C10 -6°, 2.86
- 4: C1-C2-C3-C4 -50°; C3-C4-N5-H16 19°; C3-C4-C6-O7 179°; C4-C6-N8-C9 179°; C6-N8-C9-C10 1°, 3.97

C=C/C=C(\N)C(=O)NC(C)=O:

- 1: C1-C2-C3-C4 -174°; C3-C4-N5-H16 30°; C3-C4-C6-O7 -159°; C4-C6-N8-C9 -174°; C6-N8-C9-C10 3°, 0.00
- 2: C1-C2-C3-C4 176°; C3-C4-N5-H16 127°; C3-C4-C6-O7 -21°; C4-C6-N8-C9 178°; C6-N8-C9-C10 -4°, 1.72
- 3: C1-C2-C3-C4 -37°; C3-C4-N5-H16 -12°; C3-C4-C6-O7 23°; C4-C6-N8-C9 -179°; C6-N8-C9-C10 6°, 3.48
- 4: C1-C2-C3-C4 42°; C3-C4-N5-H16 -3°; C3-C4-C6-O7 23°; C4-C6-N8-C9 -179°; C6-N8-C9-C10 5°, 4.37
- 5: C1-C2-C3-C4 -174°; C3-C4-N5-H16 163°; C3-C4-C6-O7 -159°; C4-C6-N8-C9 -173°; C6-N8-C9-C10 -176°, 5.49

C[Si](C)(C)[C@@H]1CCCC[C@@H]1/N=C/[C@H]1CCc2n[nH]nc2C1:

- 1: C1-Si2-C5-C6 44°; C9-C10-N11-C12 109°; N11-C12-C13-C14 -120°; Si2 on C5 equatorial; N11 on C10 axial, 0.00
- 2: C1-Si2-C5-C6 49°; C9-C10-N11-C12 112°; N11-C12-C13-C14 2°; Si2 on C5 equatorial; N11 on C10 axial, 0.55
- 3: C1-Si2-C5-C6 -74°; C9-C10-N11-C12 109°; N11-C12-C13-C14 118°; Si2 on C5 equatorial; N11 on C10 axial, 0.63

C[Si](C)(C)[C@@H]1CCCC[C@@H]1/N=C\[C@@H]1CCc2n[nH]nc2C1:

- 1: C1-Si2-C5-C6 -146°; C9-C10-N11-C12 103°; N11-C12-C13-C14 -149°; Si2 on C5 axial; N11 on C10 equatorial, 0.00
- 2: C1-Si2-C5-C6 -30°; C9-C10-N11-C12 148°; N11-C12-C13-C14 -122°; Si2 on C5 axial; N11 on C10 equatorial, 0.00
- 3: C1-Si2-C5-C6 -148°; C9-C10-N11-C12 144°; N11-C12-C13-C14 -98°; Si2 on C5 axial; N11 on C10 equatorial, 0.01
- 4: C1-Si2-C5-C6 88°; C9-C10-N11-C12 126°; N11-C12-C13-C14 60°; Si2 on C5 axial; N11 on C10 equatorial, 2.50

CNc1c(C#C[C@@H]2CCCN2)ccc2[nH]cnc12:

- 1: C1-N2-C3-C4 157°, 0.00
- 2: C1-N2-C3-C4 158°, 0.19
- 3: C1-N2-C3-C4 158°, 0.47
- 4: C1-N2-C3-C4 159°, 0.63
- 5: C1-N2-C3-C4 -34°, 1.23

COC[C@@H](O)c1ccco1:

- 1: C1-O2-C3-C4 -177°; O2-C3-C4-O5 59°; C3-C4-O5-H17 -45°; C3-C4-C6-C7 -113°; hydrogen bond O5-H···O2 2.24 Å, 0.00
- 2: C1-O2-C3-C4 176°; O2-C3-C4-O5 -56°; C3-C4-O5-H17 47°; C3-C4-C6-C7 -129°; hydrogen bond O5-H···O2 2.23 Å, 0.41
- 3: C1-O2-C3-C4 -95°; O2-C3-C4-O5 -52°; C3-C4-O5-H17 40°; C3-C4-C6-C7 -123°; hydrogen bond O5-H···O2 2.20 Å, 0.69
- 4: C1-O2-C3-C4 83°; O2-C3-C4-O5 54°; C3-C4-O5-H17 -37°; C3-C4-C6-C7 -106°; hydrogen bond O5-H···O2 2.22 Å, 1.02
- 5: C1-O2-C3-C4 178°; O2-C3-C4-O5 -57°; C3-C4-O5-H17 53°; C3-C4-C6-C7 105°, 2.06